Isomers, calculated (gas phase, 298.15 K):

C5H6F3NO2 (±0.9 kJ/mol)

isomer                            ΔH relative to the lowest isomer listed (kJ/mol)
N[C@@H]1C[C@H](C(F)(F)F)C(=O)O1   0
N[C@@H]1C[C@@H](C(F)(F)F)C(=O)O1  0

C11H20N2O2 (±1 kJ/mol)

isomer                               ΔH relative to the lowest isomer listed (kJ/mol)
C1CC[C@@H]2NCN[C@@H]3COCC[C@]23OC1   0
C1CC[C@@H]2NCN[C@H]3COCC[C@@]23OC1   14
C1CC[C@@H]2NCN[C@@H]3COCC[C@@]23OC1  21
C1CC[C@@H]2NCN[C@H]3COCC[C@]23OC1    58

C5H3BrOS (±1.5 kJ/mol)

isomer          ΔH relative to the lowest isomer listed (kJ/mol)
O=Cc1cscc1Br    0
O=Cc1ccc(Br)s1  1

C13H24BN5O4S (±4 kJ/mol)

isomer                                                             ΔH relative to the lowest isomer listed (kJ/mol)
CCN(c1nnsc1N)[C@@H]1OC[C@@H]2C[C@@H](N(C)C)[C@@H](B(O)O)[C@@H]2O1  0
C[C@@H](OCN(C)[C@H]1CSCC[C@@H]2OCC[C@@H]21)OB(O)c1nn[nH]n1         70

C5H11ClO4S (±0.9 kJ/mol)

isomer                            ΔH relative to the lowest isomer listed (kJ/mol)
CS(=O)(=O)C[C@@H](O)[C@H](O)CCl   0
CS(=O)(=O)C[C@@H](O)[C@@H](O)CCl  3

C7H12O4 (±2 kJ/mol)

isomer                    ΔH relative to the lowest isomer listed (kJ/mol)
CC(=O)OC(C)(C)CC(=O)O     0
CC(=O)OCC(C)(C)C(=O)O     9
CC(=O)OCC[C@@H](C)C(=O)O  13
COC(=O)C(C)(C)CC(=O)O     17
COC(=O)CC(C)(C)C(=O)O     18
COC(=O)CC[C@@H](C)C(=O)O  22
CC[C@@H](OC(C)=O)C(=O)OC  58
CC(=O)C[C@@H](CO)OC(C)=O  88

C4H7N3OS (±0.8 kJ/mol)

isomer                           ΔH relative to the lowest isomer listed (kJ/mol)
[N-]=[N+]=N[C@@H]1C[C@@H](S)CO1  0
[N-]=[N+]=N[C@@H]1C[C@H](S)CO1   1

C12H11FN4O3 (±1.3 kJ/mol)

isomer                                     ΔH relative to the lowest isomer listed (kJ/mol)
NC[C@@H](C(=O)c1cc(F)cc(/C=N/O)c1)c1nnco1  0
NC[C@@H](C(=O)c1cc(F)cc(/C=N\O)c1)c1nnco1  6